## Vibrations (computed, isolated molecules, harmonic)

### COC(=O)c1cc(NC(C)=O)[nH]n1, C7H9N3O3

Vibrational wavenumbers, cm⁻¹: 15, 47, 56, 97, 98, 122, 161, 200, 217, 268, 330, 365, 366, 450, 480, 515, 597, 616, 630, 673, 739, 782, 792, 819, 829, 966, 975, 1021, 1026, 1058, 1060, 1139, 1178, 1186, 1222, 1260, 1284, 1327, 1407, 1425, 1463, 1478, 1483, 1497, 1504, 1507, 1514, 1563, 1652, 1746, 1775, 3062, 3065, 3145, 3147, 3154, 3181, 3279, 3627, 3661
Zero-point energy: 106.2 kcal/mol
Entropy at 298.15 K (vibrations below 60 cm^-1 counted as 60): 476.0 J/(mol K)
Rotational constants (GHz): 3.286, 0.324, 0.296

### COC(=O)c1cc(O)[nH]n1, C5H6N2O3

Vibrational wavenumbers, cm⁻¹: 56, 105, 136, 159, 200, 230, 304, 351, 361, 416, 520, 527, 662, 688, 711, 772, 813, 826, 970, 1021, 1053, 1137, 1171, 1182, 1186, 1222, 1286, 1369, 1456, 1467, 1497, 1507, 1520, 1562, 1638, 1777, 3065, 3146, 3181, 3284, 3677, 3863
Zero-point energy: 74.4 kcal/mol
Entropy at 298.15 K (vibrations below 60 cm^-1 counted as 60): 399.5 J/(mol K)
Rotational constants (GHz): 4.430, 0.725, 0.625

### COC(=O)c1cc(O)n[nH]1, C5H6N2O3

Vibrational wavenumbers, cm⁻¹: 82, 99, 123, 151, 199, 311, 351, 372, 385, 401, 520, 528, 654, 701, 723, 783, 821, 823, 984, 1004, 1052, 1135, 1182, 1186, 1220, 1230, 1283, 1362, 1446, 1482, 1498, 1508, 1531, 1568, 1614, 1778, 3070, 3154, 3188, 3295, 3676, 3819
Zero-point energy: 74.8 kcal/mol
Entropy at 298.15 K (vibrations below 60 cm^-1 counted as 60): 395.2 J/(mol K)
Rotational constants (GHz): 3.909, 0.747, 0.630

### COc1cc(N(C)C)n[nH]1, C6H11N3O

Vibrational wavenumbers, cm⁻¹: 48, 99, 136, 158, 196, 212, 218, 267, 279, 327, 380, 458, 470, 520, 608, 673, 690, 731, 740, 942, 1009, 1037, 1082, 1098, 1128, 1148, 1171, 1181, 1188, 1228, 1273, 1304, 1332, 1446, 1447, 1464, 1476, 1491, 1501, 1502, 1503, 1513, 1517, 1544, 1595, 1632, 2974, 2987, 3034, 3093, 3096, 3106, 3136, 3156, 3170, 3290, 3706
Zero-point energy: 111.1 kcal/mol
Entropy at 298.15 K (vibrations below 60 cm^-1 counted as 60): 418.8 J/(mol K)
Rotational constants (GHz): 3.158, 0.798, 0.649